**Isomers of C5H10O2S, computed (isolated molecules, 298.15 K, ±0.18 kcal/mol)**

isomer: enthalpy above the lowest of these (kcal/mol)
- COC[C@@H]1O[C@H]1SC: 0.0
- COC[C@@H]1O[C@@H]1SC: 0.7